Computed bond strengths (isolated molecules, 298.15 K, some bonds left out, from a machine-learned potential, ±2 kJ/mol)

**CCOc1nnn[nH]1**

bond: radicals formed; bond dissociation enthalpy (kJ/mol)
- C-O: CC[O] + [c]1nnn[nH]1; 475
- C-H: [CH2]COc1nnn[nH]1 + hydrogen atom, [H]; 431
- N-H: CCOC1=NN=N[N]1 + hydrogen atom, [H]; 422
- C-H: C[CH]Oc1nnn[nH]1 + hydrogen atom, [H]; 414
- C-C: methyl radical, [CH3] + [CH2]Oc1nnn[nH]1; 385
- C-O: ethyl radical, [CH2]C + [O]c1nnn[nH]1; 300

**CCOc1nnncc1C=Cn1cccc1**

- C-C: CCOc1[c]cnnn1 + [CH]=Cn1cccc1; 503
- C-H: CCOc1nnncc1C=Cn1[c]ccc1 + hydrogen atom, [H]; 500
- C-H: CCOc1nnncc1C=Cn1c[c]cc1 + hydrogen atom, [H]; 500
- C-H: CCOc1nnncc1C=[C]n1cccc1 + hydrogen atom, [H]; 464
- C-H: CCOc1nnn[c]c1C=Cn1cccc1 + hydrogen atom, [H]; 453
- C-H: CCOc1nnncc1[C]=Cn1cccc1 + hydrogen atom, [H]; 447
- C-O: CC[O] + [c]1nnncc1C=Cn1cccc1; 438
- C-H: [CH2]COc1nnncc1C=Cn1cccc1 + hydrogen atom, [H]; 431
- C-H: C[CH]Oc1nnncc1C=Cn1cccc1 + hydrogen atom, [H]; 412
- C-N: [CH]=Cc1cnnnc1OCC + C1=C[N]C=C1; 402
- C-C: methyl radical, [CH3] + [CH2]Oc1nnncc1C=Cn1cccc1; 382
- C-O: ethyl radical, [CH2]C + [O]c1nnncc1C=Cn1cccc1; 307

**CCOc1nnns1**

- C-O: CC[O] + [c]1nnns1; 452
- C-H: [CH2]COc1nnns1 + hydrogen atom, [H]; 431
- C-H: C[CH]Oc1nnns1 + hydrogen atom, [H]; 414
- C-C: methyl radical, [CH3] + [CH2]Oc1nnns1; 386
- C-O: ethyl radical, [CH2]C + [O]c1nnns1; 307

**CCOc1nnsn1**

- C-O: CC[O] + [c]1nnsn1; 462
- C-H: [CH2]COc1nnsn1 + hydrogen atom, [H]; 433
- C-H: C[CH]Oc1nnsn1 + hydrogen atom, [H]; 411
- C-C: methyl radical, [CH3] + [CH2]Oc1nnsn1; 382

**CCOc1nonc1C#Cc1ncc(OC)o1**

- C-C: [C]#Cc1nonc1OCC + COc1cn[c]o1; 610
- C-C: CCOc1[c]non1 + [C]#Cc1ncc(OC)o1; 575
- C-H: CCOc1nonc1C#Cc1n[c]c(OC)o1 + hydrogen atom, [H]; 502
- C-O: CC[O] + COc1cnc(C#Cc2[c]non2)o1; 464
- C-O: CCOc1nonc1C#Cc1nc[c]o1 + methoxy radical, C[O]; 461
- C-H: [CH2]COc1nonc1C#Cc1ncc(OC)o1 + hydrogen atom, [H]; 433
- C-H: [CH2]Oc1cnc(C#Cc2nonc2OCC)o1 + hydrogen atom, [H]; 418
- C-H: C[CH]Oc1nonc1C#Cc1ncc(OC)o1 + hydrogen atom, [H]; 412
- C-C: methyl radical, [CH3] + [CH2]Oc1nonc1C#Cc1ncc(OC)o1; 384
- C-O: ethyl radical, [CH2]C + COc1cnc(C#Cc2nonc2[O])o1; 309
- C-O: CCOc1nonc1C#Cc1ncc([O])o1 + methyl radical, [CH3]; 195

**CCOc1nonc1Cl**

- C-O: CC[O] + Clc1[c]non1; 465
- C-H: [CH2]COc1nonc1Cl + hydrogen atom, [H]; 433
- C-Cl: CCOc1[c]non1 + chlorine atom, [Cl]; 415
- C-H: C[CH]Oc1nonc1Cl + hydrogen atom, [H]; 413
- C-C: methyl radical, [CH3] + [CH2]Oc1nonc1Cl; 385
- C-O: ethyl radical, [CH2]C + [O]c1nonc1Cl; 311